Acidities, calculated (isolated molecules, 298.15 K, machine-learned potential, ±2 kJ/mol)

**Cc1nc2ccc(CN)cc2n1C**

ion formed: atom | deprotonation enthalpy (kJ/mol)
Cc1nc2ccc(C[NH-])cc2n1C: N | 1627.0

**CP(C)c1cc(C(=O)NC2CCNc3cnoc32)ncn1**

CP(C)c1cc(C(=O)[N-]C2CCNc3cnoc32)ncn1: N | 1449.6
CP(C)c1cc(C(=O)NC2CC[N-]c3cnoc32)ncn1: N | 1490.6

**C#Cc1cc(C2CC2)oc1F**

[C-]#Cc1cc(C2CC2)oc1F: C | 1555.5

**N#Cc1ccc(CC(=O)C=C(O)C(F)(F)F)cc1**

N#Cc1ccc(CC(=O)C=C([O-])C(F)(F)F)cc1: O | 1328.4
N#Cc1ccc([CH-]C(=O)C=C(O)C(F)(F)F)cc1: C | 1335.0

**Cc1ccc(C=C(O)C[N+](=O)[O-])cc1**

Cc1ccc(C=C(O)[CH-][N+](=O)[O-])cc1: C | 1365.0
Cc1ccc(C=C([O-])C[N+](=O)[O-])cc1: O | 1389.7

**CCC(CO)NC(=O)c1ccccc1**

CCC(CO)[N-]C(=O)c1ccccc1: N | 1432.8
CCC(C[O-])NC(=O)c1ccccc1: O | 1491.2

**CC(=O)Nc1ccc(C(=O)O)cc1**

CC(=O)Nc1ccc(C(=O)[O-])cc1: O | 1422.0
CC(=O)[N-]c1ccc(C(=O)O)cc1: N | 1423.5
[CH2-]C(=O)Nc1ccc(C(=O)O)cc1: C | 1502.4